**Conformers (calculated, gas phase, atoms numbered as in the SMILES, hydrogens last, ±0.1 kcal/mol)**

C[C@@H](/C(=N/O)C1([C@H](N)C(=O)O)CCCCC1)[C@H]1CO[C@@H]2NCS[C@@H]12

conformer  shape                                                                                                                                                            ΔE (kcal/mol)
1          C1-C2-C3-N4 92°; C3-N4-O5-H29 -169°; C2-C3-C6-C7 -116°; C3-C6-C7-N8 47°; C6-C7-N8-H31 -88°; C3 on C6 equatorial; C7 on C6 axial                                  0.00
2          C1-C2-C3-N4 97°; C3-N4-O5-H29 179°; C2-C3-C6-C7 116°; C3-C6-C7-N8 -95°; C6-C7-N8-H31 -85°; C3 on C6 equatorial; C7 on C6 axial; hydrogen bond O11-H···O5 1.95 Å  1.93
3          C1-C2-C3-N4 104°; C3-N4-O5-H29 -178°; C2-C3-C6-C7 131°; C3-C6-C7-N8 -50°; C6-C7-N8-H31 42°; hydrogen bond O11-H···N8 1.91 Å                                      3.32

C[C@@H](/C(=N\O)C1([C@@H](N)C(=O)O)CCCCC1)[C@@H]1CO[C@@H]2NCS[C@@H]12

conformer  shape                                                                                                                                                             ΔE (kcal/mol)
1          C1-C2-C3-N4 67°; C3-N4-O5-H29 177°; C2-C3-C6-C7 117°; C3-C6-C7-N8 -39°; C6-C7-N8-H31 -163°; C3 on C6 equatorial; C7 on C6 axial; hydrogen bond O11-H···N4 1.74 Å  0.00
2          C1-C2-C3-N4 47°; C3-N4-O5-H29 177°; C2-C3-C6-C7 118°; C3-C6-C7-N8 -38°; C6-C7-N8-H31 -162°; C3 on C6 equatorial; C7 on C6 axial; hydrogen bond O11-H···N4 1.74 Å  2.72
3          C1-C2-C3-N4 77°; C3-N4-O5-H29 179°; C2-C3-C6-C7 -54°; C3-C6-C7-N8 -170°; C6-C7-N8-H31 -58°; C3 on C6 axial; C7 on C6 equatorial                                   3.46
4          C1-C2-C3-N4 -132°; C3-N4-O5-H29 178°; C2-C3-C6-C7 -76°; C3-C6-C7-N8 -174°; C6-C7-N8-H31 -159°; C3 on C6 axial; C7 on C6 equatorial                                4.20
5          C1-C2-C3-N4 70°; C3-N4-O5-H29 179°; C2-C3-C6-C7 -170°; C3-C6-C7-N8 -74°; C6-C7-N8-H31 -62°                                                                        5.10

C[C@@H](/C(=N\O)C1([C@H](N)C(=O)O)CCCCC1)[C@@H]1CO[C@@H]2NCS[C@@H]12

conformer  shape                                                                                                                            ΔE (kcal/mol)
1          C1-C2-C3-N4 76°; C3-N4-O5-H29 -178°; C2-C3-C6-C7 -69°; C3-C6-C7-N8 -75°; C6-C7-N8-H31 166°; C3 on C6 axial; C7 on C6 equatorial  0.00
2          C1-C2-C3-N4 74°; C3-N4-O5-H29 -180°; C2-C3-C6-C7 100°; C3-C6-C7-N8 -74°; C6-C7-N8-H31 -77°; C3 on C6 axial; C7 on C6 equatorial  0.31
3          C1-C2-C3-N4 73°; C3-N4-O5-H29 179°; C2-C3-C6-C7 -28°; C3-C6-C7-N8 79°; C6-C7-N8-H31 -158°; hydrogen bond O11-H···O19 2.11 Å      0.57
4          C1-C2-C3-N4 72°; C3-N4-O5-H29 -180°; C2-C3-C6-C7 -59°; C3-C6-C7-N8 -71°; C6-C7-N8-H31 -66°                                       1.11
5          C1-C2-C3-N4 67°; C3-N4-O5-H29 175°; C2-C3-C6-C7 66°; C3-C6-C7-N8 62°; C6-C7-N8-H31 -42°; C3 on C6 equatorial; C7 on C6 axial     1.72